# Tautomeric equilibria (computed, gas phase, 298.15 K, machine-learned potential, ±0.02 eV)

| tautomer A | tautomer B | ΔH (A to B) (eV) | ΔG (A to B) (eV) |
| --- | --- | --- | --- |
| CCOC(=O)NCC(C)C | CCOC(O)=NCC(C)C | 0.834 | 0.835 |
| COC(=O)CC(O)C[N+](=O)[O-] | COC(=O)CC(O)C=[N+]([O-])O | 0.522 | 0.511 |
| COC(=O)CC(O)C[N+](=O)[O-] | COC(O)=CC(O)C=[N+]([O-])O | 1.576 | 1.567 |
| COC(=O)CC(O)C[N+](=O)[O-] | COC(O)=CC(O)C[N+](=O)[O-] | 1.041 | 1.037 |
| CN(C)c1cccc(C(=O)NCC(C)(C)C)c1 | CN(C)c1cccc(C(O)=NCC(C)(C)C)c1 | 0.612 | 0.608 |
| N#Cc1ccc(C2CCC(=O)N2)cc1 | N#Cc1ccc(C2CC=C(O)N2)cc1 | 1.122 | 1.121 |
| N#Cc1ccc(C2CCC(=O)N2)cc1 | N#Cc1ccc(C2CCC(O)=N2)cc1 | 0.466 | 0.472 |